Electron affinities of radicals, computed (gas phase, 298.15 K, from a machine-learned potential, ±0.02 eV):

| radical | anion | electron affinity (eV) |
| --- | --- | --- |
| [C]#CCCC(=O)ON=CCC(=O)O | [C-]#CCCC(=O)ON=CCC(=O)O | 3.181 |
| C#CC[CH]C(=O)ON=CCC(=O)O | C#CC[CH-]C(=O)ON=CCC(=O)O | 2.167 |
| C#CCCC(=O)ON=C[CH]C(=O)O | C#CCCC(=O)ON=C[CH-]C(=O)O | 2.854 |
| C#CCCC(=O)ON=CCC([O])=O | C#CCCC(=O)ON=CCC(=O)[O-] | 4.094 |
| [CH2]C(=O)c1cccc(C(C)=O)n1 | [CH2-]C(=O)c1cccc(C(C)=O)n1 | 2.301 |
| [C]#CC1CC(C=C)C(=O)O1 | [C-]#CC1CC(C=C)C(=O)O1 | 3.603 |
| C#CC1C[C](C=C)C(=O)O1 | C#CC1C[C-](C=C)C(=O)O1 | 2.045 |